Conformers (computed, isolated molecules, atoms numbered as in the SMILES, hydrogens last, machine-learned potential, ±0.004 eV)

**C#C[C@H]1C[C@H](N)[C@H](Cl)C[C@@H]1OC**

| conformer | shape | energy above the lowest (eV) |
| --- | --- | --- |
| 1 | C4-C5-N6-H18 -180°; C9-C10-O11-C12 83°; C2 on C3 equatorial; N6 on C5 axial; Cl8 on C7 equatorial; O11 on C10 equatorial | 0.000 |
| 2 | C4-C5-N6-H18 179°; C9-C10-O11-C12 85°; C2 on C3 equatorial; N6 on C5 axial; Cl8 on C7 equatorial; O11 on C10 equatorial | 0.038 |
| 3 | C4-C5-N6-H18 177°; C9-C10-O11-C12 133°; C2 on C3 equatorial; N6 on C5 axial; Cl8 on C7 equatorial; O11 on C10 equatorial | 0.047 |
| 4 | C4-C5-N6-H18 -179°; C9-C10-O11-C12 -74°; C2 on C3 equatorial; N6 on C5 axial; Cl8 on C7 equatorial; O11 on C10 equatorial | 0.047 |
| 5 | C4-C5-N6-H18 -65°; C9-C10-O11-C12 -74°; C2 on C3 equatorial; N6 on C5 axial; Cl8 on C7 equatorial; O11 on C10 equatorial | 0.110 |

**C#C[C@H]1C[C@H](N)[C@@H](Cl)C[C@H]1OC**

| conformer | shape | energy above the lowest (eV) |
| --- | --- | --- |
| 1 | C4-C5-N6-H18 -180°; C9-C10-O11-C12 -175°; C2 on C3 axial; N6 on C5 equatorial; Cl8 on C7 equatorial; O11 on C10 equatorial | 0.000 |
| 2 | C4-C5-N6-H18 179°; C9-C10-O11-C12 -73°; C2 on C3 axial; N6 on C5 equatorial; Cl8 on C7 equatorial; O11 on C10 equatorial | 0.028 |
| 3 | C4-C5-N6-H18 61°; C9-C10-O11-C12 40°; C2 on C3 axial; N6 on C5 equatorial; Cl8 on C7 equatorial; O11 on C10 equatorial | 0.103 |
| 4 | C4-C5-N6-H18 -54°; C9-C10-O11-C12 -72°; C2 on C3 axial; N6 on C5 equatorial; Cl8 on C7 equatorial; O11 on C10 equatorial | 0.152 |
| 5 | C4-C5-N6-H18 -51°; C9-C10-O11-C12 41°; C2 on C3 axial; N6 on C5 equatorial; Cl8 on C7 equatorial; O11 on C10 equatorial | 0.243 |

**C#C[C@H]1C[C@H](N)[C@@H](Cl)C[C@@H]1OC**

| conformer | shape | energy above the lowest (eV) |
| --- | --- | --- |
| 1 | C4-C5-N6-H18 -63°; C9-C10-O11-C12 162°; C2 on C3 axial; N6 on C5 equatorial; Cl8 on C7 equatorial; O11 on C10 axial | 0.000 |
| 2 | C4-C5-N6-H18 68°; C9-C10-O11-C12 70°; C2 on C3 axial; N6 on C5 equatorial; Cl8 on C7 equatorial; O11 on C10 axial | 0.125 |
| 3 | C4-C5-N6-H18 -175°; C9-C10-O11-C12 173° | 0.251 |
| 4 | C4-C5-N6-H18 -177°; C9-C10-O11-C12 82° | 0.253 |
| 5 | C4-C5-N6-H18 -178°; C9-C10-O11-C12 169° | 0.273 |

**C#C[C@H]1C[C@H](N)[C@]1(C)CC**

| conformer | shape | energy above the lowest (eV) |
| --- | --- | --- |
| 1 | C4-C5-N6-H16 70°; C5-C7-C9-C10 -168° | 0.000 |
| 2 | C4-C5-N6-H16 -174°; C5-C7-C9-C10 72° | 0.004 |
| 3 | C4-C5-N6-H16 -47°; C5-C7-C9-C10 -169° | 0.037 |
| 4 | C4-C5-N6-H16 178°; C5-C7-C9-C10 84° | 0.049 |
| 5 | C4-C5-N6-H16 -44°; C5-C7-C9-C10 70° | 0.055 |

**C#C[C@H]1C[C@H](N)[C@@]1(C)CC**

| conformer | shape | energy above the lowest (eV) |
| --- | --- | --- |
| 1 | C4-C5-N6-H16 178°; C5-C7-C9-C10 171° | 0.000 |
| 2 | C4-C5-N6-H16 -171°; C5-C7-C9-C10 -75° | 0.035 |
| 3 | C4-C5-N6-H16 178°; C5-C7-C9-C10 170° | 0.051 |
| 4 | C4-C5-N6-H16 -173°; C5-C7-C9-C10 -180° | 0.065 |
| 5 | C4-C5-N6-H16 -48°; C5-C7-C9-C10 -75° | 0.074 |

**C#C[C@H]1C[C@@H](N)[C@]1(C)CC**

| conformer | shape | energy above the lowest (eV) |
| --- | --- | --- |
| 1 | C4-C5-N6-H16 61°; C5-C7-C9-C10 -166° | 0.000 |
| 2 | C4-C5-N6-H16 -75°; C5-C7-C9-C10 69° | 0.015 |
| 3 | C4-C5-N6-H16 -77°; C5-C7-C9-C10 -53° | 0.047 |
| 4 | C4-C5-N6-H16 -61°; C5-C7-C9-C10 66° | 0.062 |
| 5 | C4-C5-N6-H16 168°; C5-C7-C9-C10 -170° | 0.105 |